Bond lengths and angles, computed (gas phase, atoms numbered as in the SMILES, hydrogens last)

NC(=O)[SiH2]COC(F)(F)F

bond: length (Å)
N1-C2: 1.357
C2=O3: 1.223
C2-Si4: 1.905
Si4-C5: 1.877
C5-O6: 1.445
O6-C7: 1.340
C7-F8: 1.335
C7-F9: 1.338
C7-F10: 1.321
N1-H11: 1.007
N1-H12: 1.002
Si4-H13: 1.472
Si4-H14: 1.477
C5-H15: 1.090
C5-H16: 1.091

angle: value (degrees)
N1-C2-O3: 122.7
N1-C2-Si4: 120.6
O3-C2-Si4: 116.7
C2-Si4-C5: 105.5
Si4-C5-O6: 106.5
C5-O6-C7: 114.9
O6-C7-F8: 112.7
O6-C7-F9: 112.4
O6-C7-F10: 108.2
F8-C7-F9: 106.6
F8-C7-F10: 108.5
F9-C7-F10: 108.3

NCN1CCNC1

bond: length (Å)
N1-C2: 1.444
C2-N3: 1.456
N3-C4: 1.460
C4-C5: 1.539
C5-N6: 1.478
N6-C7: 1.450
C7-N3: 1.462
N1-H8: 1.012
N1-H9: 1.010
C2-H10: 1.101
C2-H11: 1.090
C4-H12: 1.101
C4-H13: 1.089
C5-H14: 1.089
C5-H15: 1.088
N6-H16: 1.010
C7-H17: 1.103
C7-H18: 1.088

angle: value (degrees)
N1-C2-N3: 114.8
C2-N3-C4: 112.0
C2-N3-C7: 113.8
C4-N3-C7: 102.0
N3-C4-C5: 103.5
C4-C5-N6: 105.5
C5-N6-C7: 104.7
N6-C7-N3: 105.3

C#Cc1cscc1CN

bond: length (Å)
C1#C2: 1.208
C2-C3: 1.425
C3:C4: 1.372
C4:S5: 1.705
S5:C6: 1.714
C6:C7: 1.365
C7-C8: 1.503
C8-N9: 1.462
C7:C3: 1.436
C1-H10: 1.061
C4-H11: 1.077
C6-H12: 1.077
C8-H13: 1.089
C8-H14: 1.090
N9-H15: 1.012
N9-H16: 1.012

angle: value (degrees)
C1-C2-C3: 178.2
C2-C3-C4: 124.2
C2-C3-C7: 123.2
C4-C3-C7: 112.6
C3-C4-S5: 111.7
C4-S5-C6: 91.9
S5-C6-C7: 112.5
C6-C7-C8: 125.4
C6-C7-C3: 111.2
C8-C7-C3: 123.4
C7-C8-N9: 115.0

NCOC[SiH3]

bond: length (Å)
N1-C2: 1.431
C2-O3: 1.424
O3-C4: 1.418
C4-Si5: 1.879
N1-H6: 1.009
N1-H7: 1.010
C2-H8: 1.086
C2-H9: 1.093
C4-H10: 1.098
C4-H11: 1.097
Si5-H12: 1.473
Si5-H13: 1.474
Si5-H14: 1.478

angle: value (degrees)
N1-C2-O3: 116.3
C2-O3-C4: 113.2
O3-C4-Si5: 107.8

c1ccc(COc2ccc3c(c2)CCC3)cc1

bond: length (Å)
C1:C2: 1.391
C2:C3: 1.390
C3:C4: 1.393
C4-C5: 1.509
C5-O6: 1.414
O6-C7: 1.368
C7:C8: 1.398
C8:C9: 1.387
C9:C10: 1.391
C10:C11: 1.389
C11:C12: 1.392
C11-C13: 1.507
C13-C14: 1.539
C14-C15: 1.540
C4:C16: 1.392
C16:C17: 1.391
C17:C1: 1.391
C12:C7: 1.393
C15-C10: 1.507
C1-H18: 1.081
C2-H19: 1.081
C3-H20: 1.083
C5-H21: 1.094
C5-H22: 1.089
C8-H23: 1.081
C9-H24: 1.082
C12-H25: 1.080
C13-H26: 1.094
C13-H27: 1.089
C14-H28: 1.088
C14-H29: 1.091
C15-H30: 1.089
C15-H31: 1.094
C16-H32: 1.081
C17-H33: 1.081

angle: value (degrees)
C2-C1-C17: 119.7
C1-C2-C3: 119.9
C2-C3-C4: 120.5
C3-C4-C5: 119.7
C3-C4-C16: 119.3
C5-C4-C16: 120.9
C4-C5-O6: 113.8
C5-O6-C7: 117.5
O6-C7-C8: 115.0
O6-C7-C12: 124.4
C8-C7-C12: 120.6
C7-C8-C9: 120.4
C8-C9-C10: 119.5
C9-C10-C11: 119.7

C=CCCCCCBr

bond: length (Å)
C1=C2: 1.332
C2-C3: 1.496
C3-C4: 1.527
C4-C5: 1.521
C5-C6: 1.521
C6-C7: 1.512
C7-Br8: 1.952
C1-H9: 1.080
C1-H10: 1.082
C2-H11: 1.086
C3-H12: 1.092
C3-H13: 1.094
C4-H14: 1.094
C4-H15: 1.093
C5-H16: 1.092
C5-H17: 1.094
C6-H18: 1.095
C6-H19: 1.092
C7-H20: 1.086
C7-H21: 1.085

angle: value (degrees)
C1-C2-C3: 124.5
C2-C3-C4: 112.4
C3-C4-C5: 112.5
C4-C5-C6: 112.3
C5-C6-C7: 114.1
C6-C7-Br8: 111.9